Proton affinities of CC(=O)Nc1cccc2cccc(P(C)C)c12 (computed, gas phase, 298.15 K, ±3 kJ/mol):

{"ion_formed": "CC(=[OH+])Nc1cccc2cccc(P(C)C)c12", "atom": "O", "proton_affinity_kj_per_mol": 936}